Reaction thermochemistry (calculated, isolated molecules, 298.15 K, from a machine-learned potential, ±0.8 kcal/mol)

| reaction | type | reaction enthalpy (kcal/mol) | ΔG (kcal/mol) | log10 K |
| --- | --- | --- | --- | --- |
| NC(=O)C1CCCC(S)O1 + chlorine, ClCl → NC(=O)C1OC(S)CCC1Cl + hydrogen chloride, Cl | chlorination of a saturated carbon | -29.7 | -28.9 | 21.2 |
| NC(=O)C1CCCC(S)O1 + methane, C → CC1CCCC(S)O1 + formamide, NC=O | exchange of groups with methane | 8.1 | 5.8 | -4.2 |
| NC(=O)C1CCCC(S)O1 + chlorine, ClCl → NC(=O)C1(Cl)CCCC(S)O1 + hydrogen chloride, Cl | chlorination of a saturated carbon | -31.3 | -30.5 | 22.3 |
| NC(=O)C1CCCC(S)O1 + water, O → ammonia, N + O=C(O)C1CCCC(S)O1 | hydrolysis of the C(=O)-N bond | 4.2 | 4.5 | -3.3 |
| CS(=O)(=O)c1cccc(C(=O)NCC(N)=O)c1 + chlorine, ClCl → CS(=O)(=O)c1cccc(C(=O)NC(Cl)C(N)=O)c1 + hydrogen chloride, Cl | chlorination of a saturated carbon | -28.4 | -27.0 | 19.8 |
| CS(=O)(=O)c1cccc(C(=O)NCC(N)=O)c1 + nitric acid, O[N+](=O)[O-] → CS(=O)(=O)c1cccc(C(=O)NCC(N)=O)c1[N+](=O)[O-] + water, O | nitration of the aromatic ring with nitric acid | -19.3 | -16.4 | 12.1 |
| CS(=O)(=O)c1cccc(C(=O)NCC(N)=O)c1 + water, O → CS(=O)(=O)c1cccc(C(=O)NCC(=O)O)c1 + ammonia, N | hydrolysis of the C(=O)-N bond | 2.2 | 2.5 | -1.8 |
| CS(=O)(=O)c1cccc(C(=O)NCC(N)=O)c1 + chlorine, ClCl → NC(=O)CNC(=O)c1cccc(S(=O)(=O)CCl)c1 + hydrogen chloride, Cl | chlorination of a saturated carbon | -23.1 | -22.2 | 16.3 |
| CS(=O)(=O)c1cccc(C(=O)NCC(N)=O)c1 + nitric acid, O[N+](=O)[O-] → CS(=O)(=O)c1cc(C(=O)NCC(N)=O)cc([N+](=O)[O-])c1 + water, O | nitration of the aromatic ring with nitric acid | -27.4 | -25.8 | 18.9 |
| CS(=O)(=O)c1cccc(C(=O)NCC(N)=O)c1 + methane, C → CCNC(=O)c1cccc(S(C)(=O)=O)c1 + formamide, NC=O | exchange of groups with methane | 8.8 | 6.5 | -4.8 |
| CS(=O)(=O)c1cccc(C(=O)NCC(N)=O)c1 + chlorine, ClCl → CS(=O)(=O)c1ccc(Cl)c(C(=O)NCC(N)=O)c1 + hydrogen chloride, Cl | chlorination of the aromatic ring | -25.7 | -24.1 | 17.6 |
| CS(=O)(=O)c1cccc(C(=O)NCC(N)=O)c1 + methane, C → acetamide, CC(N)=O + CNC(=O)c1cccc(S(C)(=O)=O)c1 | exchange of groups with methane | 5.0 | 1.0 | -0.7 |
| C(=CCC1CC1)=Cc1cccs1 + 1,3-butadiene, C=CC=C → C1=CCC(c2cccs2)C(=CCC2CC2)C1 | Diels-Alder reaction with 1,3-butadiene | -47.3 | -32.1 | 23.5 |
| C(=CCC1CC1)=Cc1cccs1 + 1,3-butadiene, C=CC=C → C1=CCC(CC2CC2)C(=Cc2cccs2)C1 | Diels-Alder reaction with 1,3-butadiene | -50.7 | -35.2 | 25.8 |
| C(=CCC1CC1)=Cc1cccs1 + bromine, BrBr → BrC(=Cc1cccs1)C(Br)CC1CC1 | addition of bromine to the C=C bond | -38.9 | -26.5 | 19.4 |
| C(=CCC1CC1)=Cc1cccs1 + methane, C → C=C=CCC1CC1 + 2-methylthiophene, Cc1cccs1 | exchange of groups with methane | 7.1 | 4.3 | -3.1 |
| C(=CCC1CC1)=Cc1cccs1 + methane, C → methylcyclopropane, CC1CC1 + CC=C=Cc1cccs1 | exchange of groups with methane | 3.1 | 0.6 | -0.4 |
| C(=CCC1CC1)=Cc1cccs1 + chlorine, ClCl → Clc1ccc(C=C=CCC2CC2)s1 + hydrogen chloride, Cl | chlorination of the aromatic ring | -25.3 | -24.8 | 18.2 |
| C(=CCC1CC1)=Cc1cccs1 + hydrogen chloride, Cl → ClC(C=CCC1CC1)c1cccs1 | addition of hydrogen chloride to the C=C bond | -21.0 | -10.2 | 7.5 |
| C(=CCC1CC1)=Cc1cccs1 + water, O → OC(C=Cc1cccs1)CC1CC1 | addition of water to the C=C bond | -21.8 | -10.4 | 7.6 |
| CC(C)CNC(=O)c1cccc(O)c1 + water, O → CC(C)CN + O=C(O)c1cccc(O)c1 | hydrolysis of the C(=O)-N bond | 6.7 | 5.0 | -3.6 |
| CC(C)CNC(=O)c1cccc(O)c1 + chlorine, ClCl → CC(CCl)CNC(=O)c1cccc(O)c1 + hydrogen chloride, Cl | chlorination of a saturated carbon | -28.7 | -27.5 | 20.2 |
| CC(C)CNC(=O)c1cccc(O)c1 + chlorine, ClCl → CC(C)CNC(=O)c1cccc(O)c1Cl + hydrogen chloride, Cl | chlorination of the aromatic ring | -27.3 | -26.2 | 19.2 |
| CC(C)CNC(=O)c1cccc(O)c1 + chlorine, ClCl → CC(C)CNC(=O)c1ccc(Cl)c(O)c1 + hydrogen chloride, Cl | chlorination of the aromatic ring | -30.0 | -29.2 | 21.4 |
| CC(C)CNC(=O)c1cccc(O)c1 + nitric acid, O[N+](=O)[O-] → CC(C)CNC(=O)c1cc(O)cc([N+](=O)[O-])c1 + water, O | nitration of the aromatic ring with nitric acid | -29.8 | -28.2 | 20.7 |
| CC(C)CNC(=O)c1cccc(O)c1 + nitric acid, O[N+](=O)[O-] → CC(C)CNC(=O)c1cccc(O)c1[N+](=O)[O-] + water, O | nitration of the aromatic ring with nitric acid | -27.3 | -25.2 | 18.5 |
| CC(C)CNC(=O)c1cccc(O)c1 + methane, C → CC(C)CNC=O + Cc1cccc(O)c1 | exchange of groups with methane | 9.0 | 5.5 | -4.0 |
| CC(C)CNC(=O)c1cccc(O)c1 + chlorine, ClCl → CC(C)C(Cl)NC(=O)c1cccc(O)c1 + hydrogen chloride, Cl | chlorination of a saturated carbon | -31.3 | -30.4 | 22.3 |